Computed tautomers (gas phase, 298.15 K, ±0.6 kcal/mol):

| tautomer A | tautomer B | ΔH (A to B) (kcal/mol) | ΔG (A to B) (kcal/mol) |
| --- | --- | --- | --- |
| CS(=O)(=O)C1CC(C2CC2)CC=C1O | CS(=O)(=O)C1CC(C2CC2)CCC1=O | -5.5 | -5.5 |
| CS(=O)(=O)C1=C(O)CCC(C2CC2)C1 | CS(=O)(=O)C1CC(C2CC2)CCC1=O | -0.8 | -1.0 |